Enthalpies of homolysis (computed, gas phase, 298.15 K, some bonds left out, ±0.6 kcal/mol):

**CC(C)(C)c1cnc(C(C)(C)C)nc1**

| bond | radicals formed | enthalpy of homolysis (kcal/mol) |
| --- | --- | --- |
| C-C | [CH3] + C[C](C)c1cnc(C(C)(C)C)nc1 | 76.2 |
| C-C | C[C](C)C + CC(C)(C)c1nc[c]cn1 | 100.5 |
| C-C | CC(C)(C)c1cn[c]nc1 + C[C](C)C | 98.6 |
| C-C | C[C](C)c1ncc(C(C)(C)C)cn1 + [CH3] | 75.4 |
| C-H | [CH2]C(C)(C)c1cnc(C(C)(C)C)nc1 + [H] | 102.1 |
| C-H | CC(C)(C)c1[c]nc(C(C)(C)C)nc1 + [H] | 104.0 |
| C-H | [CH2]C(C)(C)c1ncc(C(C)(C)C)cn1 + [H] | 102.3 |

**C1CCC2(Oc3nnno3)SCCCC2C1**

| bond | radicals formed | enthalpy of homolysis (kcal/mol) |
| --- | --- | --- |
| C-O | C1CCC2CCCS[C]2C1 + [O]c1nnno1 | 71.2 |
| C-H | [CH]1CCC2(Oc3nnno3)SCCCC2C1 + [H] | 99.0 |
| C-H | [CH]1CCC2CCCSC2(Oc2nnno2)C1 + [H] | 99.5 |
| C-H | [CH]1CCCC2CCCSC12Oc1nnno1 + [H] | 99.2 |
| C-H | [CH]1CCC2CCCCC2(Oc2nnno2)S1 + [H] | 94.3 |
| C-H | [CH]1CSC2(Oc3nnno3)CCCCC2C1 + [H] | 98.5 |
| C-H | [CH]1CCSC2(Oc3nnno3)CCCCC12 + [H] | 99.7 |
| C-H | C1CCC2(Oc3nnno3)SCCC[C]2C1 + [H] | 98.7 |
| C-H | [CH]1CCCC2(Oc3nnno3)SCCCC12 + [H] | 99.5 |

**NCC1(CO)CCCC([N+](=O)[O-])C1**

| bond | radicals formed | enthalpy of homolysis (kcal/mol) |
| --- | --- | --- |
| C-N | [NH2] + [CH2]C1(CO)CCCC([N+](=O)[O-])C1 | 88.1 |
| C-C | [CH2]N + O=[N+]([O-])C1CCC[C](CO)C1 | 83.0 |
| C-C | NC[C]1CCCC([N+](=O)[O-])C1 + [CH2]O | 86.5 |
| C-O | [CH2]C1(CN)CCCC([N+](=O)[O-])C1 + [OH] | 97.0 |
| N-H | [NH]CC1(CO)CCCC([N+](=O)[O-])C1 + [H] | 100.2 |
| C-H | N[CH]C1(CO)CCCC([N+](=O)[O-])C1 + [H] | 92.0 |
| C-H | NCC1([CH]O)CCCC([N+](=O)[O-])C1 + [H] | 92.9 |
| O-H | NCC1(C[O])CCCC([N+](=O)[O-])C1 + [H] | 105.8 |
| C-H | NCC1(CO)[CH]CCC([N+](=O)[O-])C1 + [H] | 99.1 |
| C-H | NCC1(CO)C[CH]CC([N+](=O)[O-])C1 + [H] | 98.4 |
| C-H | NCC1(CO)CC[CH]C([N+](=O)[O-])C1 + [H] | 100.7 |
| C-H | NCC1(CO)CCC[C]([N+](=O)[O-])C1 + [H] | 91.9 |
| C-H | NCC1(CO)[CH]C([N+](=O)[O-])CCC1 + [H] | 101.1 |

**COC(=O)c1cc(C(C)C)no1**

| bond | radicals formed | enthalpy of homolysis (kcal/mol) |
| --- | --- | --- |
| C-O | [CH3] + CC(C)c1cc(C([O])=O)on1 | 89.9 |
| C-O | C[O] + CC(C)c1cc([C]=O)on1 | 101.1 |
| C-C | CO[C]=O + CC(C)c1c[c]on1 | 109.8 |
| C-C | COC(=O)c1c[c]no1 + C[CH]C | 108.6 |
| C-C | C[CH]c1cc(C(=O)OC)on1 + [CH3] | 80.2 |
| C-H | [CH2]OC(=O)c1cc(C(C)C)no1 + [H] | 99.6 |
| C-H | COC(=O)c1[c]c(C(C)C)no1 + [H] | 121.8 |
| C-H | COC(=O)c1cc([C](C)C)no1 + [H] | 87.9 |
| C-H | [CH2]C(C)c1cc(C(=O)OC)on1 + [H] | 102.2 |

**C#CN1CCC(C(N)=O)CC1=O**

| bond | radicals formed | enthalpy of homolysis (kcal/mol) |
| --- | --- | --- |
| C-N | [C]#C + NC(=O)C1CC[N]C(=O)C1 | 120.6 |
| C-C | C#CN1CC[CH]CC1=O + N[C]=O | 85.2 |
| C-N | C#CN1CCC([C]=O)CC1=O + [NH2] | 99.6 |
| C-H | [C]#CN1CCC(C(N)=O)CC1=O + [H] | 123.4 |
| C-H | C#CN1[CH]CC(C(N)=O)CC1=O + [H] | 93.0 |
| C-H | C#CN1C[CH]C(C(N)=O)CC1=O + [H] | 99.4 |
| C-H | C#CN1CC[C](C(N)=O)CC1=O + [H] | 92.1 |
| N-H | C#CN1CCC(C([NH])=O)CC1=O + [H] | 112.4 |
| C-H | C#CN1CCC(C(N)=O)[CH]C1=O + [H] | 92.8 |

**COc1ccc(CC(C=O)c2ccncc2)cc1**

| bond | radicals formed | enthalpy of homolysis (kcal/mol) |
| --- | --- | --- |
| C-O | [CH3] + [O]c1ccc(CC(C=O)c2ccncc2)cc1 | 64.5 |
| C-O | C[O] + O=CC(Cc1cc[c]cc1)c1ccncc1 | 102.0 |
| C-C | COc1cc[c]cc1 + [CH2]C(C=O)c1ccncc1 | 105.3 |
| C-C | [CH2]c1ccc(OC)cc1 + O=C[CH]c1ccncc1 | 62.4 |
| C-C | COc1ccc(C[CH]c2ccncc2)cc1 + [CH]=O | 72.1 |
| C-C | COc1ccc(C[CH]C=O)cc1 + [c]1ccncc1 | 92.7 |
| C-H | [CH2]Oc1ccc(CC(C=O)c2ccncc2)cc1 + [H] | 97.7 |
| C-H | COc1[c]cc(CC(C=O)c2ccncc2)cc1 + [H] | 112.6 |
| C-H | COc1c[c]c(CC(C=O)c2ccncc2)cc1 + [H] | 112.3 |
| C-H | COc1ccc([CH]C(C=O)c2ccncc2)cc1 + [H] | 89.3 |
| C-H | COc1ccc(C[C](C=O)c2ccncc2)cc1 + [H] | 83.7 |
| C-H | COc1ccc(CC([C]=O)c2ccncc2)cc1 + [H] | 89.8 |
| C-H | COc1ccc(CC(C=O)c2[c]cncc2)cc1 + [H] | 113.3 |
| C-H | COc1ccc(CC(C=O)c2c[c]ncc2)cc1 + [H] | 107.4 |

**O=C(O)CN[SiH3]**

| bond | radicals formed | enthalpy of homolysis (kcal/mol) |
| --- | --- | --- |
| C-O | O=[C]CN[SiH3] + [OH] | 109.2 |
| C-C | O=[C]O + [CH2]N[SiH3] | 84.6 |
| C-N | [CH2]C(=O)O + [NH][SiH3] | 86.3 |
| N-Si | [NH]CC(=O)O + [SiH3] | 97.3 |
| C-H | O=C(O)[CH]N[SiH3] + [H] | 79.1 |
| N-H | O=C(O)C[N][SiH3] + [H] | 104.1 |
| Si-H | O=C(O)CN[SiH2] + [H] | 90.5 |

**N#CC1CC(c2ccccc2)OC1=O**

| bond | radicals formed | enthalpy of homolysis (kcal/mol) |
| --- | --- | --- |
| C-C | [C]#N + O=C1[CH]CC(c2ccccc2)O1 | 110.6 |
| C-C | N#CC1C[CH]OC1=O + [c]1ccccc1 | 102.2 |
| C-H | N#C[C]1CC(c2ccccc2)OC1=O + [H] | 88.5 |
| C-H | N#CC1[CH]C(c2ccccc2)OC1=O + [H] | 101.4 |
| C-H | N#CC1C[C](c2ccccc2)OC1=O + [H] | 85.7 |
| C-H | N#CC1CC(c2[c]cccc2)OC1=O + [H] | 112.9 |
| C-H | N#CC1CC(c2c[c]ccc2)OC1=O + [H] | 113.1 |
| C-H | N#CC1CC(c2cc[c]cc2)OC1=O + [H] | 113.3 |